Reaction energies (calculated, isolated molecules, 298.15 K, from a machine-learned potential, ±3 kJ/mol)

reaction: type; ΔH (kJ/mol); Gibbs energy of reaction (kJ/mol)
NNc1cncnn1 + O[N+](=O)[O-] → NNc1cnc([N+](=O)[O-])nn1 + O: nitration of the aromatic ring with nitric acid; -95; -91
CC(=O)C=CN=[N+]=[N-] + C=CC=C → CC(=O)C1CC=CCC1N=[N+]=[N-]: Diels-Alder reaction with 1,3-butadiene; -152; -90
Fc1nc(Br)co1 + ClCl → Fc1nc(Br)c(Cl)o1 + Cl: chlorination of the aromatic ring; -101; -99